**Electron affinities of radicals, calculated (isolated molecules, 298.15 K, machine-learned potential, ±2 kJ/mol)**

radical: anion | electron affinity (kJ/mol)
C=Cc1ccc(C[O])s1: C=Cc1ccc(C[O-])s1 | 225.5